Calculated bond strengths of Clc1ccncc1C1CC1 (gas phase, 298.15 K, machine-learned potential, ±0.5 kcal/mol):

bond: radicals formed | bond dissociation enthalpy (kcal/mol)
C-C: Clc1[c]cncc1 + [CH]1CC1 | 114.8
C-H: Clc1[c]cncc1C1CC1 + hydrogen atom ([H]) | 114.6
C-H: Clc1ccncc1C1[CH]C1 + hydrogen atom ([H]) | 108.6
C-H: Clc1c[c]ncc1C1CC1 + hydrogen atom ([H]) | 107.7
C-H: Clc1ccn[c]c1C1CC1 + hydrogen atom ([H]) | 106.0
C-H: Clc1ccncc1[C]1CC1 + hydrogen atom ([H]) | 97.4
C-Cl: chlorine atom ([Cl]) + [c]1ccncc1C1CC1 | 95.2